**Effects of one substituent, computed (isolated molecules, 298.15 K, machine-learned potential, ±2 kJ/mol)**

Bond dissociation enthalpy:

substituent	molecule	product	bond dissociation enthalpy (kJ/mol)
mercapto	CCc1cccc(S)n1	CCc1c[c]cc(S)n1 + [H]	468.7
amino	CCc1cccc(N)n1	CCc1c[c]cc(N)n1 + [H]	468.1
cyclopropyl	CCc1cccc(C2CC2)n1	CCc1c[c]cc(C2CC2)n1 + [H]	467.3
trifluoromethyl	CCc1cccc(C(F)(F)F)n1	CCc1c[c]cc(C(F)(F)F)n1 + [H]	470.8
benzyl	CCc1cccc(Cc2ccccc2)n1	CCc1c[c]cc(Cc2ccccc2)n1 + [H]	467.3
dimethylamino	CCc1cccc(N(C)C)n1	CCc1c[c]cc(N(C)C)n1 + [H]	466.7
formyl	CCc1cccc(C=O)n1	CCc1c[c]cc(C=O)n1 + [H]	469.1
acetyl	CCc1cccc(C(C)=O)n1	CCc1c[c]cc(C(C)=O)n1 + [H]	468.2

Proton affinity:

substituent	molecule	product	proton affinity (kJ/mol)
allyl	C=CCCOCCC#N	C=CCC[OH+]CCC#N	811.2
oxiranyl	N#CCCOCC1CO1	N#CCC[OH+]CC1CO1	808.5
chloro	N#CCCOCCl	N#CCC[OH+]CCl	742.1
H	COCCC#N	C[OH+]CCC#N	777.1
dimethylphosphino	CP(C)COCCC#N	CP(C)C[OH+]CCC#N	804.3
4-(trifluoromethyl)phenyl	N#CCCOCc1ccc(C(F)(F)F)cc1	N#CCC[OH+]Cc1ccc(C(F)(F)F)cc1	788.2